# Geometry, calculated (isolated molecules, Å, at the energy minimum)

40
C17H16N4O2S
C 0.2365 1.3260 -0.0270
H -3.5308 2.5343 1.7119
C -0.0638 -4.3830 -1.0158
C -3.7177 2.5769 0.6328
H -2.0112 0.6117 1.2904
C 1.8294 -3.3315 0.7474
C 1.2612 2.3025 -0.5293
H -0.8584 3.9115 -0.1589
C -2.2163 0.7707 0.2260
C 0.5159 -0.0335 -0.6758
C 1.4815 2.6754 -1.8316
N 2.7683 -2.8937 1.6352
C 2.1797 -0.6395 1.0489
H -1.3241 1.8326 -1.4156
H -4.7188 2.9539 0.4475
O -2.8280 3.5209 0.0515
N 2.9382 3.7310 -0.1780
C -1.1980 1.7684 -0.3321
H -0.7958 -4.7987 -1.6937
C -1.4860 3.1371 0.2778
C 1.2495 -1.0574 0.1258
S 2.7398 3.7911 -1.8417
N -3.5885 1.2484 0.1069
H -2.1346 -0.1959 -0.2706
H -3.8721 1.2424 -0.8648
H 0.5803 -6.3159 -0.2930
C 0.0931 -3.0224 -0.9421
H 3.6791 -1.2711 2.4717
H 0.3634 1.2560 1.0534
H 0.9703 2.3264 -2.7129
H -1.2853 3.1036 1.3588
C 2.9275 -1.5989 1.7644
C 0.7188 -5.2467 -0.2200
H 2.3713 0.4112 1.2211
O 0.1692 -0.2330 -1.8219
H -0.4980 -2.3728 -1.5668
C 1.6477 -4.7310 0.6436
H 2.2604 -5.3617 1.2710
C 1.0461 -2.4584 -0.0555
N 2.1001 2.9130 0.3610

Structure: O=C(c1ccnc2ccccc12)[C@@H](c1csnn1)[C@H]1CNCOC1

14
C3H8O2Si
O 2.1598 0.3950 0.2445
Si -1.4043 0.9065 0.1379
H -2.6611 0.1730 0.3809
C 0.0590 -1.3822 0.8794
H -1.5857 1.8514 -0.9772
H 0.8145 -2.1327 0.6538
C 1.2346 0.3183 -0.5222
H 2.1188 1.3370 -1.8132
O 1.2628 0.8955 -1.7462
H -0.8906 -1.8882 1.0460
H -0.3776 -0.8526 -1.1878
H -1.0191 1.6376 1.3599
H 0.3547 -0.8880 1.8027
C -0.0658 -0.3705 -0.2586

Structure: C[C@@H]([SiH3])C(=O)O

42
C14H19N5O2S2
H 2.1449 -2.8333 1.7160
H 2.0792 5.2411 -2.1643
C 3.0732 -1.0713 2.5357
S 2.4087 0.2995 3.5453
H -2.6879 3.4627 -2.3992
H 0.3147 -0.3098 4.5685
H -1.0985 0.5021 -4.5175
N 1.9594 3.2157 -2.6600
N 0.9924 2.2540 -2.7952
H -1.9193 -2.2316 0.9378
H 0.0861 0.2542 2.9069
S -0.2392 4.3818 -2.0739
C 1.3506 -1.1196 0.6900
C -0.5258 -2.3769 2.5799
C -2.6041 2.3883 -2.3211
H 1.1808 -2.4098 3.8841
H -1.3040 -0.6788 1.4800
H 2.0983 -1.1944 -0.1022
H -4.6077 2.0918 -1.8597
C 0.8053 -1.7997 3.0580
C 1.8674 -1.8013 1.9543
C 0.7099 -0.3581 3.5561
H 0.2423 -2.8007 -0.0336
C -0.1928 2.7166 -2.5282
H 3.6619 -1.7302 3.1714
H -1.2784 -2.2824 3.3647
O -0.6606 -1.3192 -3.7228
N -1.0827 0.5632 -2.4721
C 0.0456 -1.7541 0.2148
C -1.0276 -1.7168 1.2989
C -0.7305 0.1430 -1.1319
H 3.7180 -0.6587 1.7616
H 1.1862 -0.0579 0.8788
H -0.3922 -3.4483 2.4030
C -0.9272 -0.1417 -3.6483
N -1.3188 1.9144 -2.6142
O -0.7550 0.9674 -0.2456
C 1.4739 4.3609 -2.3059
N -0.4263 -1.1568 -1.0331
H -3.5803 0.5497 -1.9494
C -3.6526 1.6234 -2.0289
H -0.3876 -1.6783 -1.8987

Structure: C=CN(c1nncs1)N(C=O)C(=O)N[C@@H]1CC[C@@H]2CSC[C@@H]2C1

32
C11H14BrN3O2S
C 1.3318 0.1570 1.3134
H 1.9170 -0.0330 3.3310
H -3.9539 0.4779 -5.1455
C -2.1470 0.4941 -2.4573
H -4.1122 -1.9368 -4.5108
H -1.7300 -1.2235 -1.2253
H 2.2830 -3.2803 3.8761
C 2.8695 -2.3940 3.6447
C -2.2330 -0.8514 -2.1053
O 2.3678 -2.4021 1.3072
Br 0.5460 2.3216 3.0334
C -3.5406 -1.2413 -3.9114
C 2.3435 -1.7986 2.3637
C -0.1509 1.8002 0.3179
C 2.3872 1.0229 0.6258
C -1.3599 1.4983 -1.6701
H -0.6973 2.7314 0.4790
H -0.5061 1.8354 -2.2665
O -0.9116 0.9132 -0.4641
N 1.8180 -0.5439 2.4706
H 3.0459 0.4153 0.0115
H 3.8973 -2.7087 3.4823
H 2.8273 -1.7068 4.4866
N -2.9324 -1.7265 -2.8300
N -2.7590 0.9756 -3.5405
H 0.9861 -0.5981 0.6060
C -3.4533 0.1001 -4.2642
H -1.9934 2.3668 -1.4627
C 0.1417 1.0544 1.6076
S 1.4779 2.2092 -0.4099
H -0.7307 0.5025 1.9424
H 2.9712 1.5691 1.3645

Structure: CC(=O)N[C@@H]1CS[C@@H](OCc2cnccn2)[C@@H]1Br

32
C11H14BrN3O2S
H 5.3755 3.0236 -2.2812
C -1.5059 -0.9371 -0.1484
Br -1.5708 1.8448 0.5844
H 1.6064 2.0611 -0.9159
S 0.2206 -2.1120 1.5576
H 2.7189 -0.8844 0.9010
H -6.0200 -1.4174 -0.3341
N 4.5449 0.7731 0.0652
C -3.9665 -1.0347 0.0385
C 2.6755 1.9097 -0.8801
C 2.3931 0.1583 0.9353
H -0.7909 -2.9679 -0.4699
H -0.8164 -0.6366 -0.9360
H -2.9349 -0.4474 -1.6110
H -5.1661 -0.7728 -1.7551
O 1.0369 0.2760 0.5634
C 3.2288 0.9767 -0.0035
H 2.5366 0.5232 1.9595
N -2.8368 -0.8750 -0.7085
O -3.9300 -1.3938 1.2029
C -1.2657 -0.0145 1.0455
N 3.4318 2.6432 -1.6983
C 4.7466 2.4370 -1.6255
H 0.3600 0.0928 2.4963
C -5.2581 -0.7221 -0.6724
C -1.1291 -2.3365 0.3472
H -5.5671 0.2844 -0.3930
C 5.2982 1.5109 -0.7490
H -1.9625 -0.2422 1.8457
C 0.1548 -0.2848 1.4922
H -1.9759 -2.7923 0.8501
H 6.3678 1.3565 -0.7030

Structure: CC(=O)N[C@@H]1CS[C@@H](OCc2cnccn2)[C@H]1Br

41
C15H20F3NO2
C 2.4111 -1.3437 0.0039
C 1.6493 -0.0400 -0.2933
H 3.3455 -1.3771 -0.5578
C -1.9266 1.0679 3.0726
O -2.8822 -1.1390 3.1393
H 1.9025 0.7350 0.4369
H -0.2648 2.6041 -3.1592
H 0.1644 -1.6387 -1.8717
C -0.4053 2.3858 -2.0974
C 0.8911 2.6654 -1.3470
N 1.8985 0.4137 -1.6588
F -2.9561 1.7147 2.5055
H 2.7198 -0.0537 -2.0143
C -0.9618 0.4566 -0.5017
H -3.3666 -3.1355 2.9711
C 2.0948 1.8557 -1.7955
H 1.8614 -3.1396 -1.1504
H -1.1551 3.0930 -1.7336
H -0.7463 -2.3940 -0.5723
H -0.9819 1.3001 0.1915
F -2.0767 1.1988 4.3944
H 2.9683 2.1984 -1.2218
C -0.9690 0.9689 -1.9487
H 2.2959 2.0589 -2.8495
H -1.8829 -0.1021 -0.3192
H -1.0967 -3.3025 1.4577
C -2.6521 -2.3904 2.6748
C 0.1788 -0.4722 -0.1008
H -1.9998 0.9827 -2.3067
H 0.7354 2.5165 -0.2761
C -1.8745 -0.3586 2.6673
F -0.8115 1.7043 2.7205
H 2.6665 -1.3829 1.0595
H -0.4198 0.2849 -2.5898
C -1.5269 -2.4348 1.9235
O 0.1376 -0.6580 1.3536
C 1.4572 -2.5059 -0.3633
H 1.2907 -3.1386 0.5073
C 0.1545 -1.8263 -0.7984
H 1.1451 3.7213 -1.4615
C -1.0118 -1.0932 1.9094

Structure: FC(F)(F)c1occc1O[C@@]12CCCCCN[C@@H]1CCC2